Bond dissociation enthalpies, computed (gas phase, 298.15 K, from a machine-learned potential, ±0.6 kcal/mol):

**CC(C)c1cccc(C=CC2CO2)c1**

bond: radicals formed | bond dissociation enthalpy (kcal/mol)
C-C: [CH3] + C[CH]c1cccc(C=CC2CO2)c1 | 76.8
C-C: C[CH]C + [c]1cccc(C=CC2CO2)c1 | 100.8
C-C: CC(C)c1c[c]ccc1 + [CH]=CC1CO1 | 117.8
C-C: [CH]=Cc1cccc(C(C)C)c1 + [CH]1CO1 | 108.3
C-H: [CH2]C(C)c1cccc(C=CC2CO2)c1 + [H] | 101.6
C-H: C[C](C)c1cccc(C=CC2CO2)c1 + [H] | 87.2
C-H: CC(C)c1[c]ccc(C=CC2CO2)c1 + [H] | 112.3
C-H: CC(C)c1c[c]cc(C=CC2CO2)c1 + [H] | 112.5
C-H: CC(C)c1cc[c]c(C=CC2CO2)c1 + [H] | 112.9
C-H: CC(C)c1cccc([C]=CC2CO2)c1 + [H] | 104.6
C-H: CC(C)c1cccc(C=[C]C2CO2)c1 + [H] | 109.8
C-H: CC(C)c1cccc(C=C[C]2CO2)c1 + [H] | 88.8
C-H: CC(C)c1cccc(C=CC2[CH]O2)c1 + [H] | 103.0
C-H: CC(C)c1[c]c(C=CC2CO2)ccc1 + [H] | 112.0

**CC(C)c1cccc(C=CCF)c1**

C-C: [CH3] + C[CH]c1cccc(C=CCF)c1 | 76.5
C-C: C[CH]C + FCC=Cc1c[c]ccc1 | 100.9
C-C: CC(C)c1c[c]ccc1 + [CH]=CCF | 117.0
C-C: [CH]=Cc1cccc(C(C)C)c1 + [CH2]F | 102.3
C-F: [CH2]C=Cc1cccc(C(C)C)c1 + [F] | 92.8
C-H: [CH2]C(C)c1cccc(C=CCF)c1 + [H] | 101.6
C-H: C[C](C)c1cccc(C=CCF)c1 + [H] | 86.9
C-H: CC(C)c1[c]ccc(C=CCF)c1 + [H] | 112.3
C-H: CC(C)c1c[c]cc(C=CCF)c1 + [H] | 112.5
C-H: CC(C)c1cc[c]c(C=CCF)c1 + [H] | 112.5
C-H: CC(C)c1cccc([C]=CCF)c1 + [H] | 104.2
C-H: CC(C)c1cccc(C=[C]CF)c1 + [H] | 110.0
C-H: CC(C)c1cccc(C=C[CH]F)c1 + [H] | 80.0
C-H: CC(C)c1[c]c(C=CCF)ccc1 + [H] | 112.0

**CC(C)c1cccc(C=CCN)c1**

C-C: [CH3] + C[CH]c1cccc(C=CCN)c1 | 76.6
C-C: C[CH]C + NCC=Cc1c[c]ccc1 | 100.7
C-C: CC(C)c1c[c]ccc1 + [CH]=CCN | 116.5
C-C: [CH]=Cc1cccc(C(C)C)c1 + [CH2]N | 93.6
C-N: [CH2]C=Cc1cccc(C(C)C)c1 + [NH2] | 66.4
C-H: [CH2]C(C)c1cccc(C=CCN)c1 + [H] | 101.5
C-H: C[C](C)c1cccc(C=CCN)c1 + [H] | 86.8
C-H: CC(C)c1[c]ccc(C=CCN)c1 + [H] | 112.2
C-H: CC(C)c1c[c]cc(C=CCN)c1 + [H] | 112.4
C-H: CC(C)c1cc[c]c(C=CCN)c1 + [H] | 112.4
C-H: CC(C)c1cccc([C]=CCN)c1 + [H] | 103.8
C-H: CC(C)c1cccc(C=[C]CN)c1 + [H] | 107.8
C-H: CC(C)c1cccc(C=C[CH]N)c1 + [H] | 73.4
N-H: CC(C)c1cccc(C=CC[NH])c1 + [H] | 100.4
C-H: CC(C)c1[c]c(C=CCN)ccc1 + [H] | 112.0